## Computed reaction enthalpies from bond strengths (isolated molecules, 298.15 K, bond dissociation enthalpies in kcal/mol, machine-learned potential, ±0.5 kcal/mol)

CC=CC(O)C(C)(C)C + S -> CC=CC(O)S + CC(C)C: ΔH 5.4 kcal/mol
  broken: C-C in CC=CC(O)C(C)(C)C 69.1, S-H in S 90.9
  formed: C-S in CC=CC(O)S 57.8, C-H in CC(C)C 96.8

C=C(F)COC=CCN + C -> C=C(C)COC=CCN + F: ΔH -8.2 kcal/mol
  broken: C-F in C=C(F)COC=CCN 124.6, C-H in C 104.7
  formed: C-C in C=C(C)COC=CCN 101.2, F-H in F 136.3

C#CCN=CC[N+](=O)[O-] + [H][H] -> C[N+](=O)[O-] + C#CCN=C: ΔH -6.0 kcal/mol
  broken: C-C in C#CCN=CC[N+](=O)[O-] 88.5, H-H in [H][H] 104.1
  formed: C-H in C[N+](=O)[O-] 101.0, C-H in C#CCN=C 97.6

CSCN(C)C(C)=O + Cl -> CC(=O)N(C)CCl + CS: ΔH 5.0 kcal/mol
  broken: C-S in CSCN(C)C(C)=O 66.1, Cl-H in Cl 103.0
  formed: C-Cl in CC(=O)N(C)CCl 78.0, S-H in CS 86.1